## Calculated conformers of C=CCCC(=O)/C=C(/O)C(C)C (gas phase, atoms numbered as in the SMILES, hydrogens last, ±0.4 kJ/mol)

conformer  shape                                                                                      relative energy (kJ/mol)
1          C1-C2-C3-C4 109°; C2-C3-C4-C5 -73°; C3-C4-C5-O6 -26°; C4-C5-C7-C8 173°; C7-C8-O9-H21 -2°   0.00
2          C1-C2-C3-C4 119°; C2-C3-C4-C5 -58°; C3-C4-C5-O6 113°; C4-C5-C7-C8 158°; C7-C8-O9-H21 -3°   1.08
3          C1-C2-C3-C4 -117°; C2-C3-C4-C5 -176°; C3-C4-C5-O6 5°; C4-C5-C7-C8 173°; C7-C8-O9-H21 175°  1.09
4          C1-C2-C3-C4 119°; C2-C3-C4-C5 179°; C3-C4-C5-O6 1°; C4-C5-C7-C8 173°; C7-C8-O9-H21 176°    1.10
5          C1-C2-C3-C4 0°; C2-C3-C4-C5 180°; C3-C4-C5-O6 100°; C4-C5-C7-C8 168°; C7-C8-O9-H21 -2°     2.13